## Bonds broken and formed (calculated, gas phase, 298.15 K, bond dissociation enthalpies in kcal/mol, ±0.4 kcal/mol)

OCCC=S + BrBr → S=CBr + OCCBr
Broken: C-C in OCCC=S 84.9, Br-Br in BrBr 46.0
Formed: C-Br in S=CBr 64.8, C-Br in OCCBr 72.4
ΔH = 130.9 - 137.2 = -6.3 kcal/mol